Calculated isomers (isolated molecules, 298.15 K)

C5H6N2O (±0.8 kJ/mol):

isomer          relative enthalpy (kJ/mol)
N#CC/C=C/C=N/O  0
N#CC/C=C\C=N/O  14
N#CC/C=C/C=N\O  4
N#CC/C=C\C=N\O  10

C11H17N (±0.9 kJ/mol):

isomer                             relative enthalpy (kJ/mol)
C#C[C@@H]1CC[C@@H](CN)C[C@H]1C=C   1
C#C[C@@H]1CC[C@H](CN)C[C@H]1C=C    7
C#C[C@@H]1CC[C@H](CN)C[C@@H]1C=C   0
C#C[C@@H]1CC[C@@H](CN)C[C@@H]1C=C  6

C14H15ClFNO6S (±1.4 kJ/mol):

isomer                                                         relative enthalpy (kJ/mol)
COCSC(=O)[C@@H]1[C@@H](Cl)C[C@H](F)[C@]1(C=O)OC(=O)c1conc1C    5
COCSC(=O)[C@@H]1[C@@H](Cl)C[C@H](F)[C@@]1(C=O)OC(=O)c1conc1C   19
COCSC(=O)[C@@H]1[C@@H](Cl)C[C@@H](F)[C@]1(C=O)OC(=O)c1conc1C   1
COCSC(=O)[C@@H]1[C@@H](Cl)C[C@@H](F)[C@@]1(C=O)OC(=O)c1conc1C  0

C11H8ClF3O (±1.1 kJ/mol):

isomer                           relative enthalpy (kJ/mol)
O=C(/C=C\c1ccc(Cl)cc1)CC(F)(F)F  20
O=C(/C=C/c1ccc(Cl)cc1)CC(F)(F)F  0

C9H15NO (±2 kJ/mol):

isomer                                  relative enthalpy (kJ/mol)
CC(C)(C)c1occc1CN                       49
C=C[C@@]12CCC[C@@H]1OCNC2               83
CCO[C@H]1CC[C@@H](C#N)CC1               20
C1C[C@@H]2[C@@H]3COC[C@@H]3N[C@@H]2C1   46
COC#C[C@@H]1N[C@H]1C(C)(C)C             330
CC[C@@]1(CCO)CC[C@@H]1C#N               83
C1C[C@@H]2[C@@H]3CNC[C@@H]3O[C@@H]2C1   39
O=C[C@@H]1CC[C@@H]2CCCN[C@@H]21         21
Cc1ccc([C@@H](C)CCO)[nH]1               1
CC(=O)[C@@H]1C[C@@H]2CCN[C@@H]2C1       0
C1CC[C@@H]2[C@@H](C1)[C@@H]1NCO[C@H]21  128
C[C@@H]1CC[C@H]1C(=O)NC1CC1             108

C12H22N2 (±1 kJ/mol):

isomer                                   relative enthalpy (kJ/mol)
C=C[C@@H]1CCCN[C@@H]2[C@H]1CCN[C@H]2C    15
C=C[C@@H]1CCCN[C@@H]2[C@@H]1CCN[C@H]2C   3
C=C[C@@H]1CCCN[C@@H]2[C@@H]1CCN[C@@H]2C  14
C=C[C@@H]1CCCN[C@@H]2[C@H]1CCN[C@@H]2C   0